## Computed conformers (isolated molecules, atoms numbered as in the SMILES, hydrogens last, ±0.1 kcal/mol)

### C=CCCOC(=N)CCC=C

conformer: shape | ΔE (kcal/mol)
1: C1-C2-C3-C4 -118°; C2-C3-C4-O5 -63°; C3-C4-O5-C6 177°; C4-O5-C6-N7 1°; O5-C6-C8-C9 65° | 0.00
2: C1-C2-C3-C4 120°; C2-C3-C4-O5 -58°; C3-C4-O5-C6 -80°; C4-O5-C6-N7 -4°; O5-C6-C8-C9 -71° | 0.02
3: C1-C2-C3-C4 -121°; C2-C3-C4-O5 65°; C3-C4-O5-C6 -104°; C4-O5-C6-N7 -2°; O5-C6-C8-C9 -78° | 0.07
4: C1-C2-C3-C4 119°; C2-C3-C4-O5 64°; C3-C4-O5-C6 -178°; C4-O5-C6-N7 -1°; O5-C6-C8-C9 -62° | 0.13
5: C1-C2-C3-C4 -120°; C2-C3-C4-O5 -177°; C3-C4-O5-C6 179°; C4-O5-C6-N7 -1°; O5-C6-C8-C9 -67° | 0.32

### C=CCCOC(=N)C[SiH3]

1: C1-C2-C3-C4 123°; C2-C3-C4-O5 -54°; C3-C4-O5-C6 -78°; C4-O5-C6-N7 -2°; O5-C6-C8-Si9 -71° | 0.00
2: C1-C2-C3-C4 121°; C2-C3-C4-O5 63°; C3-C4-O5-C6 -179°; C4-O5-C6-N7 -1°; O5-C6-C8-Si9 -75° | 0.20
3: C1-C2-C3-C4 114°; C2-C3-C4-O5 179°; C3-C4-O5-C6 -82°; C4-O5-C6-N7 -2°; O5-C6-C8-Si9 -80° | 0.37
4: C1-C2-C3-C4 -118°; C2-C3-C4-O5 -176°; C3-C4-O5-C6 179°; C4-O5-C6-N7 0°; O5-C6-C8-Si9 -79° | 0.47
5: C1-C2-C3-C4 118°; C2-C3-C4-O5 179°; C3-C4-O5-C6 179°; C4-O5-C6-N7 2°; O5-C6-C8-Si9 -80° | 0.52

### C=CCCOC(=N)Cc1ccc(OC)cc1

1: C1-C2-C3-C4 -117°; C2-C3-C4-O5 -62°; C3-C4-O5-C6 179°; C4-O5-C6-N7 1°; O5-C6-C8-C9 179° | 0.00
2: C1-C2-C3-C4 121°; C2-C3-C4-O5 64°; C3-C4-O5-C6 179°; C4-O5-C6-N7 0°; O5-C6-C8-C9 177° | 0.00
3: C1-C2-C3-C4 113°; C2-C3-C4-O5 178°; C3-C4-O5-C6 -83°; C4-O5-C6-N7 0°; O5-C6-C8-C9 178° | 0.07
4: C1-C2-C3-C4 117°; C2-C3-C4-O5 176°; C3-C4-O5-C6 -179°; C4-O5-C6-N7 0°; O5-C6-C8-C9 -179° | 0.10
5: C1-C2-C3-C4 118°; C2-C3-C4-O5 177°; C3-C4-O5-C6 180°; C4-O5-C6-N7 2°; O5-C6-C8-C9 179° | 0.12

### C=CCCOC(=N)Cc1ccc([N+](=O)[O-])cc1

1: C1-C2-C3-C4 119°; C2-C3-C4-O5 -53°; C3-C4-O5-C6 -75°; C4-O5-C6-N7 -4°; O5-C6-C8-C9 -174° | 0.00
2: C1-C2-C3-C4 -118°; C2-C3-C4-O5 65°; C3-C4-O5-C6 -99°; C4-O5-C6-N7 -8°; O5-C6-C8-C9 -69° | 0.10
3: C1-C2-C3-C4 114°; C2-C3-C4-O5 176°; C3-C4-O5-C6 -83°; C4-O5-C6-N7 0°; O5-C6-C8-C9 179° | 0.11
4: C1-C2-C3-C4 -118°; C2-C3-C4-O5 -178°; C3-C4-O5-C6 -179°; C4-O5-C6-N7 -1°; O5-C6-C8-C9 -179° | 0.11
5: C1-C2-C3-C4 -119°; C2-C3-C4-O5 -177°; C3-C4-O5-C6 177°; C4-O5-C6-N7 2°; O5-C6-C8-C9 68° | 0.81

### C=CCCOC(C)=N

1: C1-C2-C3-C4 119°; C2-C3-C4-O5 64°; C3-C4-O5-C6 -179°; C4-O5-C6-C7 -180° | 0.00
2: C1-C2-C3-C4 -117°; C2-C3-C4-O5 -176°; C3-C4-O5-C6 -179°; C4-O5-C6-C7 180° | 0.09
3: C1-C2-C3-C4 -113°; C2-C3-C4-O5 -178°; C3-C4-O5-C6 83°; C4-O5-C6-C7 -179° | 0.11
4: C1-C2-C3-C4 123°; C2-C3-C4-O5 -66°; C3-C4-O5-C6 177°; C4-O5-C6-C7 -179° | 0.20
5: C1-C2-C3-C4 -115°; C2-C3-C4-O5 -173°; C3-C4-O5-C6 -82°; C4-O5-C6-C7 180° | 0.31

19
C=CCCOC(C)=N conformer 1, 0.00 kcal/mol
C 3.0137 -1.5777 0.1882
C 1.8768 -1.0074 0.5839
C 1.6344 0.4696 0.5897
C 0.4842 0.8778 -0.3084
O -0.7018 0.2793 0.2276
C -1.8385 0.5224 -0.4501
C -2.9972 -0.1561 0.2129
N -1.8353 1.2422 -1.4964
H 3.8531 -0.9834 -0.1491
H 3.1370 -2.6509 0.1950
H 1.0545 -1.6304 0.9156
H 1.4141 0.8080 1.6047
H 2.5320 0.9926 0.2558
H 0.6281 0.5297 -1.3308
H 0.3556 1.9592 -0.3346
H -3.9135 0.0138 -0.3440
H -3.1139 0.2230 1.2264
H -2.8073 -1.2254 0.2801
H -2.7761 1.3137 -1.8664

19
C=CCCOC(C)=N conformer 2, 0.09 kcal/mol
C 1.2972 -2.3416 -2.5872
C 0.2469 -1.9837 -1.8505
C -0.0532 -0.5773 -1.4361
C 0.0010 -0.4344 0.0708
O -0.3860 0.9076 0.3826
C -0.3824 1.2287 1.6895
C -0.8006 2.6542 1.8789
N -0.0569 0.3756 2.5721
H 1.4721 -3.3729 -2.8563
H 2.0057 -1.6056 -2.9446
H -0.4433 -2.7478 -1.5079
H 0.6593 0.1090 -1.8945
H -1.0517 -0.2919 -1.7742
H 1.0027 -0.6213 0.4566
H -0.6778 -1.1282 0.5681
H -1.8047 2.7982 1.4845
H -0.7834 2.9243 2.9307
H -0.1321 3.3105 1.3251
H -0.1130 0.7966 3.4924

19
C=CCCOC(C)=N conformer 3, 0.11 kcal/mol
C -2.2430 2.2836 1.7156
C -1.9243 1.4551 0.7223
C -0.8129 0.4554 0.7766
C 0.2899 0.8308 -0.2001
O 1.3401 -0.1437 -0.2037
C 1.1442 -1.2373 -0.9640
C 2.3157 -2.1629 -0.8492
N 0.0862 -1.3875 -1.6509
H -3.0497 2.9956 1.6177
H -1.7071 2.2640 2.6557
H -2.4826 1.5038 -0.2066
H -0.4017 0.4017 1.7851
H -1.1855 -0.5317 0.5018
H 0.7693 1.7588 0.1022
H -0.1078 0.9334 -1.2081
H 2.4217 -2.4911 0.1832
H 3.2284 -1.6377 -1.1232
H 2.1882 -3.0293 -1.4913
H 0.1309 -2.2609 -2.1630

19
C=CCCOC(C)=N conformer 4, 0.20 kcal/mol
C 2.4016 1.6244 0.9621
C 2.1838 0.3491 0.6499
C 1.2224 -0.5479 1.3642
C 0.1810 -1.1444 0.4411
O -0.6311 -0.0699 -0.0385
C -1.5830 -0.4072 -0.9262
C -2.3451 0.8064 -1.3608
N -1.7410 -1.6139 -1.2911
H 3.1115 2.2250 0.4124
H 1.8709 2.0993 1.7768
H 2.7266 -0.0939 -0.1792
H 1.7658 -1.3821 1.8160
H 0.7293 -0.0030 2.1701
H -0.4509 -1.8664 0.9571
H 0.6381 -1.6526 -0.4085
H -3.1161 0.5411 -2.0779
H -1.6620 1.5249 -1.8102
H -2.8028 1.2830 -0.4958
H -2.4992 -1.6720 -1.9614

### C=CCOC(=N)CC#CC

1: C1-C2-C3-O4 1°; C2-C3-O4-C5 180°; C3-O4-C5-N6 0°; O4-C5-C7-C8 180° | 0.00
2: C1-C2-C3-O4 -127°; C2-C3-O4-C5 -178°; C3-O4-C5-N6 -1°; O4-C5-C7-C8 180° | 0.03
3: C1-C2-C3-O4 -127°; C2-C3-O4-C5 -178°; C3-O4-C5-N6 0°; O4-C5-C7-C8 -179° | 0.04
4: C1-C2-C3-O4 126°; C2-C3-O4-C5 180°; C3-O4-C5-N6 0°; O4-C5-C7-C8 -178° | 0.05
5: C1-C2-C3-O4 -116°; C2-C3-O4-C5 -79°; C3-O4-C5-N6 1°; O4-C5-C7-C8 -180° | 0.09